Computed reaction enthalpies from bond strengths (isolated molecules, 298.15 K, bond dissociation enthalpies in kcal/mol, ±0.5 kcal/mol):

CS(=O)(=O)OC1CCCO1 + N → CS(=O)(=O)OC1CC(N)CO1 + [H][H]: ΔH 17.5 kcal/mol
  broken: C-H in CS(=O)(=O)OC1CCCO1 98.8, N-H in N 107.2
  formed: C-N in CS(=O)(=O)OC1CC(N)CO1 84.4, H-H in [H][H] 104.1

CSC1CC(C(=O)O)CO1 + ClCl → Cl + CSC1CC(C(=O)O)C(Cl)O1: ΔH -31.3 kcal/mol
  broken: H-C in CSC1CC(C(=O)O)CO1 95.1, Cl-Cl in ClCl 57.8
  formed: H-Cl in Cl 103.0, C-Cl in CSC1CC(C(=O)O)C(Cl)O1 81.2

CSC1CC(C(C)(C)C)CO1 + N → CSN + CC(C)(C)C1CCOC1: ΔH 17.3 kcal/mol
  broken: S-C in CSC1CC(C(C)(C)C)CO1 70.9, N-H in N 107.2
  formed: S-N in CSN 67.1, C-H in CC(C)(C)C1CCOC1 93.7

CSC1CC(CN)CO1 + ClCl → Cl + CSC1CC(CN)C(Cl)O1: ΔH -33.7 kcal/mol
  broken: H-C in CSC1CC(CN)CO1 95.1, Cl-Cl in ClCl 57.8
  formed: H-Cl in Cl 103.0, C-Cl in CSC1CC(CN)C(Cl)O1 83.6

CSC1CC(Cc2ccccc2)CO1 + ClCl → ClCSC1CC(Cc2ccccc2)CO1 + Cl: ΔH -27.2 kcal/mol
  broken: C-H in CSC1CC(Cc2ccccc2)CO1 94.6, Cl-Cl in ClCl 57.8
  formed: C-Cl in ClCSC1CC(Cc2ccccc2)CO1 76.6, H-Cl in Cl 103.0